# Computed geometry (gas phase, Å, at the energy minimum)

## C1=CN(C2CCC2)CC1, C8H13N

22
C1=CN(C2CCC2)CC1 C8H13N
H -2.057 0.573 0.018
H 2.338 -0.557 -0.260
H -0.580 1.794 3.292
H 1.243 1.338 1.451
C 1.590 -0.701 -2.311
H -0.096 1.008 -1.237
C 1.866 0.082 -1.006
H 1.486 -0.031 -3.162
H -1.844 -0.616 2.812
C 0.215 -1.091 -1.724
C -1.869 0.256 2.152
H 2.275 -1.503 -2.572
C 0.345 0.113 -0.772
C 0.250 0.919 1.511
H 2.397 1.028 -1.071
N -0.130 -0.059 0.578
H -1.942 -1.150 0.445
C -1.592 -0.153 0.701
H -2.841 0.733 2.266
H -0.644 -1.131 -2.390
C -0.694 1.162 2.428
H 0.283 -2.015 -1.150

Rotational constants (GHz): 4.519, 1.022, 0.872

## C1=CN([C@@H]2CO2)CC1, C6H9NO

17
C1=CN([C@@H]2CO2)CC1 C6H9NO
H 2.198 -1.257 2.468
C 0.323 -0.261 -0.941
C 1.580 -1.162 1.585
C 0.557 -0.132 1.523
H -1.101 -0.286 -2.601
H 0.400 0.506 2.384
H 1.353 -0.225 -1.287
N 0.170 0.487 0.319
C -1.121 1.051 0.277
O 0.195 -1.506 1.766
H -1.534 1.468 1.182
H 2.018 -1.528 0.664
H -2.590 1.489 -1.225
C -0.661 0.423 -1.902
C -1.654 1.037 -0.946
H 0.031 -1.303 -0.779
H -0.162 1.200 -2.487

Rotational constants (GHz): 5.208, 1.512, 1.326

## C1=CN(Oc2ccccc2)CC1, C10H11NO

23
C1=CN(Oc2ccccc2)CC1 C10H11NO
H -0.604 -1.161 -1.179
O 0.086 0.900 0.442
H 0.983 -0.293 2.299
C -1.652 0.340 1.864
C -1.746 -0.354 2.999
H 0.718 -1.765 1.331
N -0.656 -0.186 1.005
C 1.504 1.648 -2.795
C 0.384 0.715 -0.887
C -0.714 -1.453 2.994
H 1.405 0.485 -4.601
H 1.433 2.578 -0.850
C 0.365 -0.456 -2.975
H -2.254 1.156 1.502
C 1.141 1.735 -1.460
H -0.206 -1.586 3.947
H -1.170 -2.408 2.723
C 0.231 -0.969 1.888
C -0.011 -0.386 -1.635
H -2.506 -0.221 3.750
C 1.120 0.551 -3.562
H 0.060 -1.312 -3.561
H 2.091 2.441 -3.237

Rotational constants (GHz): 3.044, 0.485, 0.459

## C1=CN(c2ccco2)CC1, C8H9NO

19
C1=CN(c2ccco2)CC1 C8H9NO
C -0.304 1.597 -0.401
O 0.937 -1.776 -0.188
C 0.189 -0.739 -0.639
H -0.950 3.441 0.483
H -0.493 -0.169 1.829
H -0.547 1.702 -1.446
C 0.108 1.924 1.858
C -0.570 -1.113 -1.705
C 0.347 0.450 1.500
N 0.389 0.453 0.023
H -0.658 -3.135 -2.699
C -0.252 -2.494 -1.937
H 1.150 -3.763 -0.748
H -0.526 2.026 2.737
H 1.267 0.043 1.908
H -1.269 -0.499 -2.243
C 0.647 -2.847 -0.993
C -0.514 2.463 0.594
H 1.050 2.435 2.068

Rotational constants (GHz): 4.167, 0.886, 0.754

## C1=CNCC1, C4H7N

12
C1=CNCC1 C4H7N
C 0.292 0.754 1.076
H -0.819 2.200 -0.064
H 0.696 -1.756 -0.868
H 0.517 1.270 1.996
H 0.396 0.444 -1.816
N 0.839 -0.521 0.850
C -0.404 1.211 0.029
H 0.857 -1.116 1.664
C -0.353 0.173 -1.067
H -1.299 0.023 -1.584
C 0.082 -1.075 -0.286
H -0.805 -1.609 0.070

Rotational constants (GHz): 7.859, 7.717, 4.184

## C=C(C)N1C=CCC1, C7H11N

19
C=C(C)N1C=CCC1 C7H11N
H -1.280 1.717 -1.760
N -0.241 -0.216 -0.144
C -0.278 1.375 -1.966
C 0.352 0.462 -1.210
C -1.785 -0.342 1.525
H -2.275 0.379 -0.462
H 1.319 -1.196 0.917
H 2.117 0.522 -2.404
H 0.226 1.787 -2.826
H 0.987 0.474 1.421
H -0.587 -2.019 2.130
C -1.561 0.014 0.257
H 1.833 -1.034 -1.607
C 0.532 -0.465 1.085
H 2.431 0.338 -0.680
C 1.765 0.048 -1.493
H -0.288 -0.584 3.105
H -2.746 -0.333 2.012
C -0.521 -0.928 2.100

Rotational constants (GHz): 4.292, 1.596, 1.214